A relaxed molecule, computed positions (Å). Atoms in the order of the SMILES, hydrogens last

atom,x (Å),y (Å),z (Å)
O1,-0.183,-4.234,-2.676
C2,-0.015,-3.100,-2.358
O3,0.527,-2.161,-3.171
C4,0.565,-0.887,-2.505
C5,-0.467,-0.975,-1.377
C6,-0.262,-0.002,-0.252
C7,-1.284,0.869,0.114
C8,-1.117,1.763,1.164
C9,0.085,1.789,1.858
C10,0.290,2.779,2.966
F11,-0.861,3.100,3.567
F12,0.826,3.922,2.513
F13,1.117,2.309,3.907
C14,1.119,0.927,1.505
C15,0.941,0.037,0.457
C16,-0.350,-2.445,-1.020
F17,-1.496,-2.966,-0.490
H18,0.332,-0.121,-3.237
H19,1.572,-0.723,-2.120
H20,-1.462,-0.836,-1.805
H21,-2.225,0.843,-0.420
H22,-1.920,2.427,1.449
H23,2.051,0.948,2.050
H24,1.749,-0.635,0.198
H25,0.468,-2.631,-0.319

Bonds of each atom but hydrogen, with their lengths:
O1: C2 1.190
C2: O1 1.190, O3 1.355, C16 1.527
O3: C2 1.355, C4 1.438
C4: O3 1.438, C5 1.531, H18 1.085, H19 1.090
C5: C4 1.531, C6 1.501, C16 1.517, H20 1.092
C6: C5 1.501, C7 1.392, C15 1.397
C7: C6 1.392, C8 1.389, H21 1.082
C8: C7 1.389, C9 1.388, H22 1.080
C9: C8 1.388, C10 1.500, C14 1.392
C10: C9 1.500, F11 1.338, F12 1.341, F13 1.338
F11: C10 1.338
F12: C10 1.341
F13: C10 1.338
C14: C9 1.392, C15 1.386, H23 1.080
C15: C6 1.397, C14 1.386, H24 1.082
C16: C2 1.527, C5 1.517, F17 1.366, H25 1.093
F17: C16 1.366

Double bond: O1=C2
Aromatic bonds: C6:C7, C6:C15, C7:C8, C8:C9, C9:C14, C14:C15

C5 [C@H]: H20, C6, C16 anticlockwise seen from C4

SMILES: O=C1OC[C@H](c2ccc(C(F)(F)F)cc2)[C@H]1F